# Electron affinities of radicals, computed (gas phase, 298.15 K, from a machine-learned potential, ±2 kJ/mol)

radical: anion, electron affinity (kJ/mol)
CC(=O)[CH]Cc1cccc(C2CC2)c1: CC(=O)[CH-]Cc1cccc(C2CC2)c1, 185
CC(=O)[CH]Cc1cccc(O)c1: CC(=O)[CH-]Cc1cccc(O)c1, 198
CC(=O)[CH]Cc1cccc(F)c1: CC(=O)[CH-]Cc1cccc(F)c1, 199
CC(=O)[CH]Cc1cccc(S)c1: CC(=O)[CH-]Cc1cccc(S)c1, 201
[CH2]C(=O)CCc1cccc(C2CC2)c1: [CH2-]C(=O)CCc1cccc(C2CC2)c1, 206
[CH2]C(=O)CCc1cccc(F)c1: [CH2-]C(=O)CCc1cccc(F)c1, 206
CC(=O)[CH]Cc1cccc(CO)c1: CC(=O)[CH-]Cc1cccc(CO)c1, 207
[CH2]C(=O)CCc1cccc(O)c1: [CH2-]C(=O)CCc1cccc(O)c1, 209
[CH2]C(=O)CCc1cccc(S)c1: [CH2-]C(=O)CCc1cccc(S)c1, 210
[CH2]C(=O)CCc1cccc(CO)c1: [CH2-]C(=O)CCc1cccc(CO)c1, 223
CC(=O)CCc1cccc(C[O])c1: CC(=O)CCc1cccc(C[O-])c1, 224
CC(=O)[CH]Cc1cccc([N+](=O)[O-])c1: CC(=O)[CH-]Cc1cccc([N+](=O)[O-])c1, 224
[CH2]C(=O)CCc1cccc([N+](=O)[O-])c1: [CH2-]C(=O)CCc1cccc([N+](=O)[O-])c1, 229
CC(=O)CCc1cccc([O])c1: CC(=O)CCc1cccc([O-])c1, 238
CC(=O)CCc1cccc([S])c1: CC(=O)CCc1cccc([S-])c1, 243